## Calculated reaction enthalpies from bond strengths (gas phase, 298.15 K, bond dissociation enthalpies in kJ/mol, from a machine-learned potential, ±2 kJ/mol)

CC(C)c1cc(S)no1 + hydrogen sulfide (S) -> CC(C)S + Sc1ccon1
Broken: C-C in CC(C)c1cc(S)no1 460.8, S-H in hydrogen sulfide (S) 380.5
Formed: C-S in CC(C)S 308.3, C-H in Sc1ccon1 495.8
ΔH = 841.3 - 804.1 = 37.2 kJ/mol

CCc1cc(C(C)(C)C)no1 + hydrogen sulfide (S) -> methanethiol (CS) + Cc1cc(C(C)(C)C)no1
Broken: C-C in CCc1cc(C(C)(C)C)no1 325.4, S-H in hydrogen sulfide (S) 380.5
Formed: C-S in methanethiol (CS) 311.1, C-H in Cc1cc(C(C)(C)C)no1 373.8
ΔH = 705.9 - 684.9 = 21.0 kJ/mol